Calculated conformers (gas phase, atoms numbered as in the SMILES, hydrogens last, ±0.4 kJ/mol)

c1ccc(-c2ncccc2C2CC2)cc1:

conformer: shape | relative energy (kJ/mol)
- 1: C3-C4-C5-N6 -44°; C9-C10-C11-C12 -68° | 0.0
- 2: C3-C4-C5-N6 -42°; C9-C10-C11-C12 120° | 0.7

2-cyclopropylpyridine (c1ccc(C2CC2)nc1):

- 1: C3-C4-C5-C6 -35° | 0.0
- 2: C3-C4-C5-C6 -135° | 8.2

3-benzylpyridine (c1ccc(Cc2cccnc2)cc1):

- 1: C3-C4-C5-C6 -65°; C4-C5-C6-C7 -61° | 0.0
- 2: C3-C4-C5-C6 94°; C4-C5-C6-C7 -81° | 1.8
- 3: C3-C4-C5-C6 -114°; C4-C5-C6-C7 -117° | 2.0

2-phenoxypyridine (c1ccc(Oc2ccccn2)cc1):

- 1: C3-C4-O5-C6 -78°; C4-O5-C6-C7 174° | 0.0
- 2: C3-C4-O5-C6 65°; C4-O5-C6-C7 -174° | 0.0
- 3: C3-C4-O5-C6 -64°; C4-O5-C6-C7 -16° | 6.4